Calculated tautomeric equilibria (gas phase, 298.15 K, ±0.018 eV):

tautomer A	tautomer B	ΔH (A to B) (eV)	ΔG (A to B) (eV)	B at equilibrium (%)
[O-][N+](O)=CSCO	O=[N+]([O-])CSCO	-0.536	-0.512	>99
C=CN1CC(N(C)C)C=C1O	C=CN1CC(N(C)C)CC1=O	-1.142	-1.129	>99